## Bond strengths, calculated (isolated molecules, 298.15 K, some bonds left out, ±0.4 kcal/mol)

### COC(=S)CS

bond: radicals formed | bond dissociation enthalpy (kcal/mol)
C-S: [CH2]C(=S)OC + [SH] | 63.3
C-O: [CH3] + [O]C(=S)CS | 64.0
C-H: COC(=S)[CH]S + [H] | 80.5
C-C: CO[C]=S + [CH2]S | 82.7
S-H: COC(=S)C[S] + [H] | 87.7
C-O: C[O] + S=[C]CS | 96.6
C-H: [CH2]OC(=S)CS + [H] | 99.5

### COCC(=S)C(=O)O

C-O: C[O] + [CH2]C(=S)C(=O)O | 64.1
C-H: CO[CH]C(=S)C(=O)O + [H] | 69.7
C-C: [CH2]OC + O=C(O)[C]=S | 79.3
C-C: COC[C]=S + O=[C]O | 81.5
C-O: [CH3] + [O]CC(=S)C(=O)O | 84.6
C-O: COCC(=S)[C]=O + [OH] | 88.8
C-H: [CH2]OCC(=S)C(=O)O + [H] | 98.5

### COCC(=S)CC#N

C-O: C[O] + [CH2]C(=S)CC#N | 66.0
C-H: CO[CH]C(=S)CC#N + [H] | 72.0
C-C: COC[C]=S + [CH2]C#N | 75.4
C-H: COCC(=S)[CH]C#N + [H] | 81.4
C-C: [CH2]OC + N#CC[C]=S | 83.1
C-O: [CH3] + N#CCC(=S)C[O] | 84.6
C-H: [CH2]OCC(=S)CC#N + [H] | 97.3
C-C: [CH2]C(=S)COC + [C]#N | 99.4

### COCC(C)=S

C-O: C[O] + [CH2]C(C)=S | 66.8
C-H: CO[CH]C(C)=S + [H] | 72.6
C-C: [CH2]OC + C[C]=S | 79.8
C-H: [CH2]C(=S)COC + [H] | 82.7
C-O: [CH3] + CC(=S)C[O] | 83.1
C-C: COC[C]=S + [CH3] | 84.6
C-H: [CH2]OCC(C)=S + [H] | 96.4

### COCCC(=S)Cl

C-C: [CH2]OC + [CH2]C(=S)Cl | 70.9
C-Cl: COCC[C]=S + [Cl] | 79.7
C-H: COC[CH]C(=S)Cl + [H] | 83.0
C-O: [CH3] + [O]CCC(=S)Cl | 84.5
C-O: C[O] + [CH2]CC(=S)Cl | 86.1
C-C: [CH2]COC + S=[C]Cl | 86.7
C-H: CO[CH]CC(=S)Cl + [H] | 94.5
C-H: [CH2]OCCC(=S)Cl + [H] | 96.7

### COCCC(=S)[N+](=O)[O-]

C-N: COCC[C]=S + O=[N+][O-] | 49.5
C-C: [CH2]OC + [CH2]C(=S)[N+](=O)[O-] | 68.4
C-H: COC[CH]C(=S)[N+](=O)[O-] + [H] | 81.5
C-O: [CH3] + [O]CCC(=S)[N+](=O)[O-] | 85.2
C-O: C[O] + [CH2]CC(=S)[N+](=O)[O-] | 86.5
C-C: [CH2]COC + O=[N+]([O-])[C]=S | 90.3
C-H: CO[CH]CC(=S)[N+](=O)[O-] + [H] | 93.6
C-H: [CH2]OCCC(=S)[N+](=O)[O-] + [H] | 97.3

### COCCC(N)=S

C-C: [CH2]OC + [CH2]C(N)=S | 79.4
C-O: [CH3] + NC(=S)CC[O] | 84.6
C-C: [CH2]COC + N[C]=S | 87.8
C-O: C[O] + [CH2]CC(N)=S | 88.3
C-H: COC[CH]C(N)=S + [H] | 90.8
C-H: CO[CH]CC(N)=S + [H] | 95.4
N-H: COCCC([NH])=S + [H] | 97.0
C-H: [CH2]OCCC(N)=S + [H] | 97.1
C-N: COCC[C]=S + [NH2] | 101.0

### COCCC([SiH3])=S

C-C: [CH2]OC + [CH2]C([SiH3])=S | 67.3
C-Si: COCC[C]=S + [SiH3] | 77.8
C-C: [CH2]COC + [SiH3][C]=S | 78.5
C-H: COC[CH]C([SiH3])=S + [H] | 80.8
C-O: [CH3] + [O]CCC([SiH3])=S | 85.0
C-O: C[O] + [CH2]CC([SiH3])=S | 86.7
Si-H: COCCC([SiH2])=S + [H] | 88.3
C-H: CO[CH]CC([SiH3])=S + [H] | 94.1
C-H: [CH2]OCCC([SiH3])=S + [H] | 96.9